## Conformers of C[C@H]([C@H]1C[C@H]2[C@H]1CC[C@]2(CN)N(C)C)C(F)(F)N(O)C#N (computed, isolated molecules, atoms numbered as in the SMILES, hydrogens last, ±0.1 kcal/mol)

conformer	shape	relative energy (kcal/mol)
1	C1-C2-C3-C4 58°; C8-C9-C10-N11 -176°; C9-C10-N11-H37 42°; C8-C9-N12-C13 -66°; C1-C2-C15-F16 52°	0.00
2	C1-C2-C3-C4 60°; C8-C9-C10-N11 -176°; C9-C10-N11-H37 41°; C8-C9-N12-C13 59°; C1-C2-C15-F16 56°	0.02
3	C1-C2-C3-C4 60°; C8-C9-C10-N11 -48°; C9-C10-N11-H37 -164°; C8-C9-N12-C13 -165°; C1-C2-C15-F16 59°	1.06